Tautomers (calculated, gas phase, 298.15 K, ±0.017 eV):

| tautomer A | tautomer B | ΔH (A to B) (eV) | ΔG (A to B) (eV) | B at equilibrium (%) |
| --- | --- | --- | --- | --- |
| S=c1ncc(Br)c[nH]1 | Sc1ncc(Br)cn1 | -0.384 | -0.387 | >99 |
| C#CC=C(O)NCC#C | C#CCNC(=O)CC#C | -0.723 | -0.751 | >99 |
| C#CCN=C(O)CC#C | C#CCNC(=O)CC#C | -0.693 | -0.719 | >99 |
| OC=C(O)C(O)Cc1ccccc1 | O=CC(O)C(O)Cc1ccccc1 | -0.290 | -0.285 | >99 |
| OCC(O)C(O)=Cc1ccccc1 | O=CC(O)C(O)Cc1ccccc1 | -0.231 | -0.251 | >99 |
| O=C(Cc1ccccc1)C(O)CO | O=CC(O)C(O)Cc1ccccc1 | 0.118 | 0.123 | <1 |
| O=C(CO)C(O)Cc1ccccc1 | O=CC(O)C(O)Cc1ccccc1 | 0.057 | 0.048 | 13 |
| N=C(S)C(O)NCO | NC(S)C(=O)NCO | -0.826 | -0.824 | >99 |
| NC(=S)C(O)NCO | NC(S)C(=O)NCO | -0.280 | -0.315 | >99 |
| NC(S)=C(O)NCO | NC(S)C(=O)NCO | -0.777 | -0.779 | >99 |
| NC(S)C(O)=NCO | NC(S)C(=O)NCO | -0.640 | -0.642 | >99 |
| CC(=O)OC1CCCCC1=CO | CC(=O)OC1CCCCC1C=O | -0.159 | -0.200 | >99 |
| C=C(O)OC1CCCCC1=CO | CC(=O)OC1CCCCC1C=O | -1.476 | -1.509 | >99 |
| C=C(O)OC1CCCCC1C=O | CC(=O)OC1CCCCC1C=O | -1.147 | -1.164 | >99 |
| CC(=O)N=CC(C)C | CC(=O)NC=C(C)C | -0.329 | -0.362 | >99 |
| CC(C)=CN=C(C)O | CC(=O)NC=C(C)C | -0.458 | -0.485 | >99 |
| C=C(O)NC=C(C)C | CC(=O)NC=C(C)C | -1.067 | -1.066 | >99 |
| C=C(O)N=CC(C)C | CC(=O)NC=C(C)C | -0.996 | -1.066 | >99 |